Interaction energies, computed (isolated molecules, molecules kept rigid in the shapes that they have in contact, zero with the same shapes far apart, ±0.004 eV)

CS[C@@H](O)CCl and dimethyl ether (COC), H···O

| distance (Å) | energy (eV) |
| --- | --- |
| 1.41 | -0.142 |
| 1.61 | -0.371 |
| 1.81 | -0.419 |
| 2.01 | -0.394 |
| 2.21 | -0.344 |
| 2.51 | -0.263 |
| 2.81 | -0.196 |
| 3.31 | -0.119 |
| 3.81 | -0.074 |
| 4.81 | -0.031 |
| 5.81 | -0.014 |
| 7.81 | -0.005 |

CCCC(O)O and bromomethane (CBr), H···Br

| distance (Å) | energy (eV) |
| --- | --- |
| 2.19 | -0.092 |
| 2.39 | -0.211 |
| 2.59 | -0.237 |
| 2.79 | -0.222 |
| 2.99 | -0.193 |
| 3.29 | -0.146 |
| 3.59 | -0.108 |
| 4.09 | -0.065 |
| 4.59 | -0.040 |
| 5.59 | -0.017 |
| 6.59 | -0.008 |
| 8.59 | -0.003 |

C[C@@](N)(O)Cl and aniline (Nc1ccccc1), H···N

| distance (Å) | energy (eV) |
| --- | --- |
| 1.48 | -0.152 |
| 1.68 | -0.395 |
| 1.88 | -0.449 |
| 2.08 | -0.421 |
| 2.28 | -0.363 |
| 2.58 | -0.269 |
| 2.88 | -0.191 |
| 3.38 | -0.105 |
| 3.88 | -0.057 |
| 4.88 | -0.018 |
| 5.88 | -0.006 |
| 7.88 | 0.000 |

C=C=C[S@@](C)=O and ethylene oxide (C1CO1), S···O

| distance (Å) | energy (eV) |
| --- | --- |
| 3.26 | -0.187 |
| 3.46 | -0.303 |
| 3.66 | -0.330 |
| 3.86 | -0.314 |
| 4.06 | -0.280 |
| 4.36 | -0.222 |
| 4.66 | -0.171 |
| 5.16 | -0.110 |
| 5.66 | -0.071 |
| 6.66 | -0.034 |
| 7.66 | -0.018 |
| 9.66 | -0.008 |

cyclohexene (C1=CCCCC1) and ethanol (CCO), C···H

| distance (Å) | energy (eV) |
| --- | --- |
| 1.97 | -0.102 |
| 2.17 | -0.194 |
| 2.37 | -0.215 |
| 2.57 | -0.204 |
| 2.77 | -0.179 |
| 3.07 | -0.137 |
| 3.37 | -0.101 |
| 3.87 | -0.059 |
| 4.37 | -0.035 |
| 5.37 | -0.014 |
| 6.37 | -0.007 |
| 8.37 | -0.002 |

CC(C)[C@@H](C)N and pyridine (c1ccncc1), H···N

| distance (Å) | energy (eV) |
| --- | --- |
| 1.86 | -0.095 |
| 2.06 | -0.198 |
| 2.26 | -0.222 |
| 2.46 | -0.210 |
| 2.66 | -0.184 |
| 2.96 | -0.142 |
| 3.26 | -0.106 |
| 3.76 | -0.063 |
| 4.26 | -0.039 |
| 5.26 | -0.016 |
| 6.26 | -0.007 |
| 8.26 | -0.003 |